Conformers, computed (gas phase, atoms numbered as in the SMILES, hydrogens last, machine-learned potential, ±0.1 kcal/mol)

O/N=C\N1CCc2ccccc2C1:

conformer	shape	ΔE (kcal/mol)
1	H14-O1-N2-C3 179°; N2-C3-N4-C5 31°	0.00
2	H14-O1-N2-C3 179°; N2-C3-N4-C5 175°	0.56
3	H14-O1-N2-C3 -177°; N2-C3-N4-C5 -44°	0.72
4	H14-O1-N2-C3 -13°; N2-C3-N4-C5 -81°	3.60

O/N=C/N1CN[C@H]2CCCC[C@H]21:

conformer	shape	ΔE (kcal/mol)
1	H13-O1-N2-C3 179°; N2-C3-N4-C5 -15°; N6 on C7 equatorial; N4 on C12 axial	0.00
2	H13-O1-N2-C3 -180°; N2-C3-N4-C5 153°	0.66
3	H13-O1-N2-C3 179°; N2-C3-N4-C5 151°	0.67
4	H13-O1-N2-C3 -180°; N2-C3-N4-C5 -13°	0.74
5	H13-O1-N2-C3 -180°; N2-C3-N4-C5 -13°	0.75